**Reaction energies (computed, gas phase, 298.15 K, ±0.6 kcal/mol)**

reaction: reaction enthalpy (kcal/mol); Gibbs energy of reaction (kcal/mol)
COc1nc(O)c[nH]1 + O[N+](=O)[O-] → COc1nc(O)c([N+](=O)[O-])[nH]1 + O: -34.4; -32.4
COc1nc(S)c[nH]1 + ClCl → COc1nc(S)c(Cl)[nH]1 + Cl: -25.4; -25.2
COc1ncc[nH]1 + O[N+](=O)[O-] → COc1nc([N+](=O)[O-])c[nH]1 + O: -29.0; -27.7
CSc1c[nH]c(C)n1 + OO → Cc1nc(S(C)=O)c[nH]1 + O: -51.0; -49.3
CSc1nc(N)c[nH]1 + ClCl → Nc1c[nH]c(SCCl)n1 + Cl: -27.0; -26.1
CSc1nc(O)c[nH]1 + ClCl → Oc1c[nH]c(SCCl)n1 + Cl: -26.9; -26.0
Cc1c[nH]c(Br)n1 + ClCl → Cc1nc(Br)[nH]c1Cl + Cl: -26.2; -25.9
Cc1c[nH]c(C)n1 + ClCl → Cc1nc(CCl)c[nH]1 + Cl: -27.1; -26.6
Cc1c[nH]c(CO)n1 + ClCl → OCc1nc(CCl)c[nH]1 + Cl: -26.9; -26.4
Cc1c[nH]c(F)n1 + O[N+](=O)[O-] → Cc1nc(F)[nH]c1[N+](=O)[O-] + O: -28.6; -27.5
Cc1c[nH]c(N)n1 + ClCl → Cc1nc(N)[nH]c1Cl + Cl: -26.8; -26.6
Cc1c[nH]cn1 + O[N+](=O)[O-] → Cc1c[nH]c([N+](=O)[O-])n1 + O: -27.2; -25.8